## Electron affinities of radicals, calculated (gas phase, 298.15 K, ±2 kJ/mol)

radical	anion	electron affinity (kJ/mol)
[C]#CCC=CC(=C)OC	[C-]#CCC=CC(=C)OC	290.2